Calculated electron affinities of radicals (gas phase, 298.15 K, ±1.9 kJ/mol)

radical	anion	electron affinity (kJ/mol)
CC(C)C1CCCC1[S]	CC(C)C1CCCC1[S-]	210
[O]CCC(=O)OCS	O=C(CC[O-])OCS	220
O=C([CH]CO)OCS	O=C([CH-]CO)OCS	220
O=C(CCO)OC[S]	O=C(CCO)OC[S-]	264